Conformers (computed, gas phase, atoms numbered as in the SMILES, hydrogens last, ±0.1 kcal/mol)

CC(=O)[C@]1(C(=O)O[C@H](C)N)[C@@H](C)O[C@@H]1/C(=N/O)P(C)C

conformer	shape	energy above the lowest (kcal/mol)
1	C1-C2-C4-C5 -57°; C2-C4-C5-O6 131°; C4-C5-O7-C8 -178°; C5-O7-C8-C9 -83°; O7-C8-N10-H28 61°	0.00
2	C1-C2-C4-C5 170°; C2-C4-C5-O6 110°; C4-C5-O7-C8 175°; C5-O7-C8-C9 -81°; O7-C8-N10-H28 62°	1.97
3	C1-C2-C4-C5 -60°; C2-C4-C5-O6 -39°; C4-C5-O7-C8 177°; C5-O7-C8-C9 69°; O7-C8-N10-H28 64°; hydrogen bond N10-H···O6 2.30 Å	2.58
4	C1-C2-C4-C5 105°; C2-C4-C5-O6 -65°; C4-C5-O7-C8 -174°; C5-O7-C8-C9 -169°; O7-C8-N10-H28 59°	3.55
5	C1-C2-C4-C5 -28°; C2-C4-C5-O6 127°; C4-C5-O7-C8 -176°; C5-O7-C8-C9 -83°; O7-C8-N10-H28 -60°	4.69

CC(=O)[C@]1(C(=O)O[C@H](C)N)[C@@H](C)O[C@@H]1/C(=N\O)P(C)C

conformer	shape	energy above the lowest (kcal/mol)
1	C1-C2-C4-C5 -15°; C2-C4-C5-O6 -54°; C4-C5-O7-C8 179°; C5-O7-C8-C9 69°; O7-C8-N10-H28 64°; hydrogen bond N10-H···O6 2.29 Å	0.00
2	C1-C2-C4-C5 100°; C2-C4-C5-O6 129°; C4-C5-O7-C8 180°; C5-O7-C8-C9 -81°; O7-C8-N10-H28 63°	1.46
3	C1-C2-C4-C5 -48°; C2-C4-C5-O6 132°; C4-C5-O7-C8 -176°; C5-O7-C8-C9 -85°; O7-C8-N10-H28 110°	1.90
4	C1-C2-C4-C5 -73°; C2-C4-C5-O6 144°; C4-C5-O7-C8 -178°; C5-O7-C8-C9 69°; O7-C8-N10-H28 -59°	3.53
5	C1-C2-C4-C5 -39°; C2-C4-C5-O6 -55°; C4-C5-O7-C8 -174°; C5-O7-C8-C9 -84°; O7-C8-N10-H28 -57°; hydrogen bond O17-H···O13 1.79 Å	3.69